Computed bond dissociation enthalpy by substituent (gas phase, 298.15 K, ±2 kJ/mol)

substituent,molecule,product,bond dissociation enthalpy (kJ/mol)
dimethylamino,COC(=O)c1cocc1N(C)C,COC(=O)c1[c]occ1N(C)C + [H],501.3
methylthio,COC(=O)c1cocc1SC,COC(=O)c1[c]occ1SC + [H],501.6
hydroxy,COC(=O)c1cocc1O,COC(=O)c1[c]occ1O + [H],501.7
amino,COC(=O)c1cocc1N,COC(=O)c1[c]occ1N + [H],502.1
benzyl,COC(=O)c1cocc1Cc1ccccc1,COC(=O)c1[c]occ1Cc1ccccc1 + [H],502.6
cyclopropyl,COC(=O)c1cocc1C1CC1,COC(=O)c1[c]occ1C1CC1 + [H],502.8
ethyl,CCc1cocc1C(=O)OC,CCc1co[c]c1C(=O)OC + [H],502.9
aminomethyl,COC(=O)c1cocc1CN,COC(=O)c1[c]occ1CN + [H],503.1
methyl,COC(=O)c1cocc1C,COC(=O)c1[c]occ1C + [H],503.2
acetamido,COC(=O)c1cocc1NC(C)=O,COC(=O)c1[c]occ1NC(C)=O + [H],503.6
hydroxymethyl,COC(=O)c1cocc1CO,COC(=O)c1[c]occ1CO + [H],503.8
mercapto,COC(=O)c1cocc1S,COC(=O)c1[c]occ1S + [H],504.0
carbamoyl,COC(=O)c1cocc1C(N)=O,COC(=O)c1[c]occ1C(N)=O + [H],504.1
vinyl,C=Cc1cocc1C(=O)OC,C=Cc1co[c]c1C(=O)OC + [H],504.6
chloro,COC(=O)c1cocc1Cl,COC(=O)c1[c]occ1Cl + [H],505.1
H,COC(=O)c1ccoc1,COC(=O)c1[c]occ1 + [H],505.3
methoxycarbonyl,COC(=O)c1cocc1C(=O)OC,COC(=O)c1[c]occ1C(=O)OC + [H],506.4
methylsulfonyl,COC(=O)c1cocc1S(C)(=O)=O,COC(=O)c1[c]occ1S(C)(=O)=O + [H],507.3
trifluoromethyl,COC(=O)c1cocc1C(F)(F)F,COC(=O)c1[c]occ1C(F)(F)F + [H],509.7
nitro,COC(=O)c1cocc1[N+](=O)[O-],COC(=O)c1[c]occ1[N+](=O)[O-] + [H],510.7

substituent,molecule,product,bond dissociation enthalpy (kJ/mol)
ethynyl,C#CCOC(=O)CC#C,C#CCO[C]=O + C#C[CH2],335.5
4-aminophenyl,C#CCOC(=O)Cc1ccc(N)cc1,C#CCO[C]=O + [CH2]c1ccc(N)cc1,337.1
phenyl,C#CCOC(=O)Cc1ccccc1,C#CCO[C]=O + [CH2]c1ccccc1,339.8
cyano,C#CCOC(=O)CC#N,C#CCO[C]=O + [CH2]C#N,346.6
dimethylamino,C#CCOC(=O)CN(C)C,C#CCO[C]=O + [CH2]N(C)C,352.5
methylthio,C#CCOC(=O)CSC,C#CCO[C]=O + [CH2]SC,356.5
mercapto,C#CCOC(=O)CS,C#CCO[C]=O + [CH2]S,358.7
chloro,C#CCOC(=O)CCl,C#CCO[C]=O + [CH2]Cl,367.9
bromo,C#CCOC(=O)CBr,C#CCO[C]=O + [CH2]Br,374.0
hydroxy,C#CCOC(=O)CO,C#CCO[C]=O + [CH2]O,380.9
fluoro,C#CCOC(=O)CF,C#CCO[C]=O + [CH2]F,381.1
acetoxy,C#CCOC(=O)COC(C)=O,C#CCO[C]=O + [CH2]OC(C)=O,381.7
cyclobutyl,C#CCOC(=O)CC1CCC1,C#CCO[C]=O + [CH2]C1CCC1,391.5
methyl,C#CCOC(=O)CC,C#CCO[C]=O + [CH2]C,393.7
ethyl,C#CCOC(=O)CCC,C#CCO[C]=O + [CH2]CC,395.1
tert-butyl,C#CCOC(=O)CC(C)(C)C,C#CCO[C]=O + [CH2]C(C)(C)C,395.7
isopropyl,C#CCOC(=O)CC(C)C,C#CCO[C]=O + [CH2]C(C)C,396.3
2-hydroxyethyl,C#CCOC(=O)CCCO,C#CCO[C]=O + [CH2]CCO,400.4
aminomethyl,C#CCOC(=O)CCN,C#CCO[C]=O + [CH2]CN,401.1
hydroxymethyl,C#CCOC(=O)CCO,C#CCO[C]=O + [CH2]CO,403.7